**Geometry and vibrations, calculated (gas phase, Å, at the energy minimum)**

CNCO[C@@H]1CSCC[C@H]([N+](=O)[O-])C1, C8H16N2O3S:

30
CNCO[C@@H]1CSCC[C@H]([N+](=O)[O-])C1 C8H16N2O3S
H -3.902 -0.886 -1.554
H 0.471 1.506 -0.386
C -0.705 -1.726 -0.029
H 1.774 -1.145 2.015
C 0.077 -0.454 0.283
O 1.455 -0.668 0.037
C -2.846 0.906 -1.013
C 3.996 0.046 1.150
H -0.267 0.514 -1.619
N 3.525 -1.318 0.950
O -0.985 3.340 -1.209
H -0.070 -0.204 1.343
H -2.792 1.405 -1.984
C 2.118 -1.466 1.025
H 1.867 -2.519 0.883
H -3.755 1.241 -0.516
N -1.621 2.852 -0.288
H 3.681 0.383 2.137
H -2.220 -0.897 -2.047
H -0.387 -2.527 0.638
C -0.303 0.760 -0.558
H -0.492 -2.040 -1.052
H 3.617 0.752 0.409
O -2.282 3.482 0.523
C -2.898 -0.600 -1.246
C -1.652 1.350 -0.170
H -1.862 1.175 0.882
H 3.870 -1.695 0.079
H 5.083 0.054 1.126
S -2.494 -1.621 0.191

Frequencies (harmonic, cm-1): 19, 27, 48, 78, 95, 138, 155, 177, 189, 226, 233, 270, 290, 316, 334, 379, 417, 449, 461, 572, 602, 690, 712, 736, 753, 790, 797, 845, 880, 944, 954, 975, 996, 1005, 1032, 1044, 1072, 1099, 1146, 1155, 1163, 1170, 1207, 1226, 1244, 1252, 1270, 1290, 1291, 1317, 1331, 1341, 1373, 1384, 1398, 1409, 1414, 1432, 1460, 1465, 1470, 1494, 1498, 1503, 1510, 1521, 1537, 1609, 2976, 3001, 3024, 3042, 3045, 3059, 3066, 3066, 3092, 3098, 3110, 3118, 3119, 3128, 3131, 3556
Zero-point energy: 665.8 kJ/mol
Entropy at 298.15 K (vibrations below 60 cm^-1 counted as 60): 514.7 J/(mol K)
Rotational constants (GHz): 0.741, 0.373, 0.268

CNCOc1c(N)nnn1[C@@H](O)[C@@H](C)c1ccccc1, C13H19N5O2:

39
CNCOc1c(N)nnn1[C@@H](O)[C@@H](C)c1ccccc1 C13H19N5O2
H 1.884 1.725 2.597
C 1.947 2.419 0.564
H 1.769 0.423 -2.168
H -2.301 3.079 -2.399
H -2.120 1.400 1.381
C -1.858 -1.205 2.113
C 1.739 0.104 1.201
C -1.479 -0.966 0.809
C 1.787 0.701 -1.124
H 0.175 -3.300 -0.827
C 2.448 -2.161 -1.695
H -0.616 1.560 0.417
N -0.444 -2.767 1.586
O -0.452 -1.664 -1.805
H -0.747 2.490 -1.810
H -3.330 2.128 -0.466
H 2.433 -3.244 -1.815
C 1.620 -1.755 -0.481
C 1.905 2.043 -0.774
H -3.695 -0.583 2.639
N -1.199 -2.301 2.551
H 3.482 -1.844 -1.574
H 1.972 -2.314 0.389
N -0.619 -1.973 0.520
O -1.835 -0.036 -0.099
C 0.170 -2.220 -0.690
H -0.793 -0.794 -1.559
H 2.048 3.461 0.834
H 2.052 -1.722 -2.608
H 1.674 -0.653 1.973
N -2.732 -0.454 2.918
H -1.962 1.342 -2.392
C 1.714 -0.288 -0.140
H 1.975 2.795 -1.548
C -1.814 2.279 -1.847
N -2.329 2.251 -0.486
C -1.685 1.360 0.385
H -2.642 -0.763 3.876
C 1.858 1.444 1.553

Frequencies (harmonic, cm-1): 25, 56, 61, 71, 75, 78, 92, 117, 146, 164, 184, 193, 204, 224, 242, 259, 272, 295, 328, 342, 388, 402, 412, 422, 431, 480, 507, 544, 565, 626, 666, 682, 702, 706, 715, 719, 751, 793, 803, 840, 867, 876, 892, 937, 938, 984, 994, 1004, 1009, 1020, 1034, 1048, 1069, 1083, 1102, 1134, 1149, 1158, 1170, 1174, 1195, 1203, 1218, 1237, 1253, 1259, 1301, 1316, 1324, 1334, 1344, 1364, 1366, 1399, 1410, 1415, 1424, 1460, 1463, 1487, 1500, 1501, 1513, 1516, 1529, 1533, 1535, 1545, 1628, 1651, 1651, 1665, 3012, 3046, 3053, 3085, 3091, 3096, 3121, 3136, 3136, 3156, 3168, 3178, 3190, 3198, 3207, 3514, 3567, 3601, 3730
Zero-point energy: 855.6 kJ/mol
Entropy at 298.15 K (vibrations below 60 cm^-1 counted as 60): 600.7 J/(mol K)
Rotational constants (GHz): 0.398, 0.354, 0.278

CNCOc1cc(Br)cc([N+](=O)[O-])c1, C8H9BrN2O3:

23
CNCOc1cc(Br)cc([N+](=O)[O-])c1 C8H9BrN2O3
O -2.304 -1.276 2.336
C 3.119 -0.881 -0.048
H 2.598 -0.854 -1.008
C -0.806 0.119 0.594
O 1.175 1.295 -0.174
H -3.662 -0.439 -1.193
C -0.623 1.049 -1.628
C -2.083 -0.306 0.253
C -2.667 -0.086 -0.979
N 2.297 -0.453 1.074
C -1.902 0.607 -1.912
Br -2.631 0.945 -3.616
H 3.470 -1.894 0.133
H 1.527 -1.086 1.232
H 1.271 1.136 1.896
H -0.444 -0.087 1.587
H 2.756 1.546 1.008
C -0.069 0.808 -0.366
C 1.884 0.899 1.027
N -2.856 -1.038 1.271
O -3.998 -1.362 0.988
H 3.988 -0.229 -0.115
H -0.040 1.586 -2.362

Frequencies (harmonic, cm-1): 29, 45, 56, 110, 134, 142, 176, 191, 204, 233, 268, 306, 384, 405, 451, 497, 517, 563, 577, 651, 684, 704, 753, 759, 846, 882, 890, 910, 921, 964, 1001, 1010, 1040, 1112, 1119, 1160, 1205, 1237, 1256, 1283, 1337, 1351, 1381, 1416, 1461, 1465, 1486, 1502, 1511, 1517, 1539, 1593, 1620, 1658, 3018, 3077, 3093, 3137, 3142, 3218, 3248, 3250, 3571
Zero-point energy: 450.2 kJ/mol
Entropy at 298.15 K (vibrations below 60 cm^-1 counted as 60): 493.4 J/(mol K)
Rotational constants (GHz): 0.574, 0.317, 0.217

CNCOc1cc(C(=O)O)nnc1NC(=O)c1nc(C(F)F)cs1, C12H11F2N5O4S:

35
CNCOc1cc(C(=O)O)nnc1NC(=O)c1nc(C(F)F)cs1 C12H11F2N5O4S
C 0.850 1.393 -0.532
C 3.935 1.958 -2.340
H -0.419 1.162 2.868
H -2.992 -1.313 1.580
O 0.254 2.035 0.308
N -2.686 -1.279 -1.759
C -0.809 -0.360 -0.824
O -5.087 -2.311 -1.681
O -0.401 -0.332 1.496
H -0.986 -2.529 2.969
C 2.149 1.860 -1.086
H 4.302 1.186 -4.326
H -2.344 -1.816 3.861
N 0.441 0.210 -1.078
C -0.917 0.202 2.767
F 5.475 0.320 -2.982
F 5.786 2.360 -3.698
S 2.880 3.286 -0.473
N -0.638 -0.621 3.871
N -1.486 -0.727 -1.900
C -1.260 -1.935 3.846
C -3.192 -1.424 -0.544
N 2.792 1.269 -2.056
H -0.977 -2.482 4.740
O -5.140 -2.229 0.547
C 4.836 1.437 -3.411
C 4.152 3.077 -1.588
H 4.981 3.760 -1.650
H 0.355 -0.678 4.043
H -4.420 -2.054 -2.344
C -2.525 -1.097 0.632
H 0.904 -0.070 -1.931
C -4.568 -2.026 -0.489
C -1.255 -0.574 0.504
H -1.990 0.344 2.658

Frequencies (harmonic, cm-1): 17, 22, 27, 37, 43, 47, 74, 83, 114, 116, 130, 140, 162, 188, 201, 217, 219, 246, 264, 299, 325, 346, 370, 392, 409, 456, 459, 492, 507, 534, 570, 571, 601, 605, 623, 648, 662, 714, 724, 737, 751, 756, 769, 775, 800, 808, 822, 871, 894, 907, 922, 962, 995, 1005, 1037, 1095, 1111, 1124, 1132, 1156, 1178, 1187, 1214, 1248, 1262, 1276, 1285, 1313, 1322, 1340, 1387, 1387, 1405, 1428, 1456, 1462, 1482, 1501, 1504, 1512, 1518, 1537, 1549, 1565, 1596, 1625, 1759, 1835, 3008, 3081, 3087, 3112, 3138, 3157, 3232, 3266, 3572, 3573, 3608
Zero-point energy: 646.3 kJ/mol
Entropy at 298.15 K (vibrations below 60 cm^-1 counted as 60): 661.0 J/(mol K)
Rotational constants (GHz): 0.380, 0.094, 0.082

CNCOc1cc(P(C)C)cc(B(O)O)c1CNc1ccccc1, C17H24BN2O3P:

48
CNCOc1cc(P(C)C)cc(B(O)O)c1CNc1ccccc1 C17H24BN2O3P
C 0.812 1.155 -0.921
C 0.310 5.923 0.804
H -2.568 -4.415 -2.031
H 1.024 1.493 -1.935
C -0.920 3.853 0.954
H 1.966 5.908 -0.557
P -0.471 -4.850 -0.811
H -2.445 -4.230 0.525
C -0.369 -0.851 -1.940
H 1.023 -3.123 0.884
H 1.776 1.378 4.403
H -1.734 3.273 1.371
C 1.154 5.337 -0.129
O -1.397 1.316 -2.936
C 0.440 -0.303 -0.938
N -0.316 1.938 -0.396
H -0.799 1.418 0.324
C -0.662 -2.223 -1.907
C 0.910 -1.127 0.098
H -1.397 5.609 2.073
O -1.356 -0.626 -4.241
C -0.069 3.262 0.015
C -0.183 -3.046 -0.893
H 0.432 0.368 3.883
H 1.643 3.578 -1.251
C 0.617 -2.485 0.110
O 1.659 -0.515 1.058
H -1.947 -5.919 0.790
H -1.265 -4.962 -3.111
H -1.276 -2.629 -2.697
C 1.859 -1.207 2.305
B -1.051 0.011 -3.071
C 1.390 0.787 3.577
C 0.974 4.014 -0.524
N 2.310 -0.309 3.300
H -1.210 1.677 -2.050
H -2.077 -6.120 -2.063
H -1.815 -0.033 -4.839
H 0.457 6.949 1.108
H 1.707 1.309 -0.318
C -1.719 -5.092 -2.130
C -1.592 -4.898 0.650
H 0.903 -1.640 2.611
H 3.232 0.037 3.076
H -1.042 -4.609 1.544
H 2.595 -1.998 2.162
H 1.220 1.446 2.721
C -0.730 5.170 1.344

Frequencies (harmonic, cm-1): 13, 22, 23, 34, 35, 50, 74, 85, 97, 108, 121, 141, 160, 170, 189, 192, 201, 226, 238, 251, 260, 277, 293, 298, 330, 352, 359, 369, 413, 423, 443, 474, 489, 519, 541, 575, 590, 595, 615, 626, 647, 688, 693, 703, 705, 730, 740, 762, 768, 786, 827, 835, 847, 871, 884, 893, 900, 910, 916, 925, 932, 967, 976, 978, 995, 997, 1014, 1024, 1040, 1048, 1058, 1082, 1118, 1127, 1157, 1168, 1172, 1200, 1204, 1215, 1242, 1243, 1255, 1274, 1290, 1313, 1326, 1329, 1330, 1333, 1360, 1384, 1385, 1409, 1418, 1442, 1460, 1460, 1466, 1468, 1477, 1482, 1498, 1504, 1510, 1521, 1521, 1531, 1536, 1538, 1610, 1627, 1642, 1656, 3017, 3026, 3030, 3030, 3047, 3088, 3091, 3093, 3116, 3117, 3125, 3129, 3131, 3167, 3182, 3185, 3194, 3203, 3207, 3213, 3518, 3542, 3557, 3852
Zero-point energy: 1043.6 kJ/mol
Entropy at 298.15 K (vibrations below 60 cm^-1 counted as 60): 702.7 J/(mol K)
Rotational constants (GHz): 0.313, 0.127, 0.098

CNCOc1cccc(NO)c1, C8H12N2O2:

24
CNCOc1cccc(NO)c1 C8H12N2O2
C 1.242 0.634 -3.623
H -0.617 1.470 -3.416
H -0.363 -0.466 4.034
H -0.391 2.404 -1.293
H 0.502 2.201 0.797
C -0.173 0.224 0.235
H 1.301 1.834 -1.268
H -1.918 -3.855 1.525
H 1.240 0.733 -4.706
C -0.594 -1.027 0.695
C 0.105 0.960 2.500
N -1.161 -2.485 2.573
C 0.177 1.229 1.132
O -1.015 -3.558 1.652
H 0.379 1.735 3.202
H 1.011 -0.400 -3.358
H 2.246 0.862 -3.268
N 0.316 1.605 -3.054
C -0.662 -1.268 2.055
O -0.139 0.362 -1.117
C -0.305 -0.272 2.971
C 0.295 1.629 -1.639
H -0.628 -2.758 3.389
H -0.848 -1.794 -0.018

Frequencies (harmonic, cm-1): 44, 60, 92, 120, 162, 188, 215, 243, 246, 331, 347, 411, 448, 460, 491, 573, 630, 635, 699, 734, 752, 775, 840, 866, 883, 955, 974, 986, 1009, 1033, 1042, 1048, 1121, 1159, 1179, 1202, 1215, 1251, 1280, 1322, 1331, 1359, 1391, 1414, 1460, 1469, 1500, 1510, 1517, 1522, 1532, 1538, 1640, 1668, 3024, 3029, 3087, 3094, 3129, 3179, 3197, 3229, 3233, 3523, 3554, 3828
Zero-point energy: 526.2 kJ/mol
Entropy at 298.15 K (vibrations below 60 cm^-1 counted as 60): 452.5 J/(mol K)
Rotational constants (GHz): 1.764, 0.462, 0.377